**Bond strengths of O=CCC(=O)ON=Cc1ccc([N+](=O)[O-])cc1, calculated (gas phase, 298.15 K, some bonds left out, ±0.03 eV)**

bond,radicals formed,bond dissociation enthalpy (eV)
C-C,[CH]=O + [CH2]C(=O)ON=Cc1ccc([N+](=O)[O-])cc1,3.354
C-C,[CH2]C=O + O=[C]ON=Cc1ccc([N+](=O)[O-])cc1,3.593
C-O,O=[C]CC=O + [O]N=Cc1ccc([N+](=O)[O-])cc1,3.115
N-O,[O]C(=O)CC=O + [N]=Cc1ccc([N+](=O)[O-])cc1,2.329
C-C,[CH]=NOC(=O)CC=O + O=[N+]([O-])c1cc[c]cc1,4.866
C-H,O=[C]CC(=O)ON=Cc1ccc([N+](=O)[O-])cc1 + [H],3.899
C-H,O=C[CH]C(=O)ON=Cc1ccc([N+](=O)[O-])cc1 + [H],3.940
C-H,O=CCC(=O)ON=[C]c1ccc([N+](=O)[O-])cc1 + [H],4.488
C-H,O=CCC(=O)ON=Cc1[c]cc([N+](=O)[O-])cc1 + [H],4.942
C-H,O=CCC(=O)ON=Cc1c[c]c([N+](=O)[O-])cc1 + [H],5.031